# Computed reaction thermochemistry (gas phase, 298.15 K, ±0.03 eV)

reaction	type	reaction enthalpy (eV)	Gibbs energy of reaction (eV)
COCC(N)(O)[N+](=O)[O-] + ClCl (chlorine) -> COC(Cl)C(N)(O)[N+](=O)[O-] + Cl (hydrogen chloride)	chlorination of a saturated carbon	-1.300	-1.257
C=C(C(F)F)C1CC1 + Cl (hydrogen chloride) -> FC(F)C(CCl)C1CC1	addition of hydrogen chloride to the C=C bond	-0.637	-0.166